Relaxed molecules, calculated positions (bohr). Atoms in no particular order

atom,x (bohr),y (bohr),z (bohr)
H1,5.738,-0.104,4.958
C2,-0.058,2.056,-1.909
C3,-2.202,0.592,-3.170
C4,4.281,-0.199,3.539
C5,2.747,-2.213,2.989
H6,-1.508,-1.184,-3.947
C7,-4.318,-0.034,-1.374
C8,1.042,-1.658,1.009
Cl9,-5.687,2.708,-0.012
C10,1.326,0.769,0.109
S11,3.681,2.360,1.681
O12,0.469,4.177,-2.594
O13,-5.068,-2.081,-0.854
H14,-0.339,-2.977,0.291
H15,-2.938,1.789,-4.670
H16,2.835,-4.002,3.961

SMILES: O=C(Cl)CC(=O)c1cccs1

atom,x (bohr),y (bohr),z (bohr)
H1,0.921,1.206,3.353
C2,3.633,0.768,0.506
C3,-3.190,-0.636,0.705
H4,-3.057,2.272,-3.388
H5,-0.844,-3.610,2.432
O6,6.513,0.246,-2.854
H7,2.806,-0.417,-3.382
C8,4.344,0.174,-2.113
H9,-4.186,-4.471,2.000
C10,-1.310,2.301,-2.327
O11,-3.509,-0.765,3.391
H12,5.199,0.950,1.810
H13,0.190,3.509,-3.002
H14,-4.942,-0.426,-0.334
C15,-2.766,-3.003,2.078
C16,-1.052,0.928,-0.220
C17,1.245,0.977,1.344

SMILES: C=C(/C=C\C=O)[C@H]1CO1

atom,x (bohr),y (bohr),z (bohr)
H1,-7.047,-1.489,-0.651
N2,2.800,-3.022,-1.663
H3,3.312,-1.290,2.941
H4,-1.076,-2.324,-2.574
C5,0.557,-1.379,-1.742
H6,2.481,-4.515,-0.511
H7,-1.029,-2.042,1.898
H8,-5.761,2.641,-0.566
C9,3.791,2.309,1.188
H10,4.952,-0.390,-0.873
O11,5.351,1.403,-0.592
C12,-4.411,1.093,-0.752
H13,-2.650,2.148,2.711
C14,2.153,0.351,2.486
H15,3.149,-3.743,-3.400
H16,1.489,1.179,4.246
O17,-5.465,-1.202,0.182
H18,-3.940,0.902,-2.756
H19,-1.184,3.381,0.007
C20,-0.147,-0.462,0.900
H21,1.028,0.239,-2.934
C22,-2.074,1.686,0.786
O23,3.718,4.529,1.674

SMILES: NC[C@H](CCO)CC(=O)O

atom,x (bohr),y (bohr),z (bohr)
S1,2.401,-4.216,3.513
C2,-0.897,-0.346,2.586
H3,1.432,5.230,1.479
H4,-3.591,4.982,-3.201
C5,-0.058,-2.051,4.239
O6,3.019,-5.522,5.911
Si7,-0.155,2.226,-1.719
C8,-3.457,3.422,-1.857
H9,-0.219,-5.346,0.038
C10,1.997,4.672,-0.424
H11,-0.739,-2.149,6.161
C12,0.502,-6.358,1.678
H13,1.985,6.363,-1.603
O14,-0.062,-0.307,0.173
H15,1.729,-7.903,1.100
H16,-2.328,1.030,3.103
H17,-1.025,-7.054,2.865
H18,-0.366,-0.425,-5.537
C19,0.924,1.007,-4.813
H20,3.932,3.975,-0.328
H21,1.040,2.523,-6.206
H22,2.794,0.160,-4.644
H23,-4.106,4.130,-0.034
H24,-4.756,1.947,-2.474

SMILES: C[S@](=O)/C=C\O[Si](C)(C)C

atom,x (bohr),y (bohr),z (bohr)
H1,1.188,6.689,1.019
C2,5.585,-6.836,-4.912
C3,2.684,-4.948,-2.757
C4,5.151,-4.074,-4.074
C5,-0.875,-2.555,-0.773
H6,0.440,2.831,-1.526
C7,0.448,-3.252,-2.805
H8,-0.126,-2.553,-4.652
H9,-2.464,7.109,8.492
H10,-1.927,10.357,7.825
H11,1.676,-6.904,-6.245
H12,-5.636,0.802,3.382
H13,-4.888,4.589,5.933
H14,4.714,-2.872,-5.690
H15,6.702,-7.866,-3.524
C16,-4.129,2.078,2.844
C17,2.731,-7.288,-4.517
H18,-4.657,8.829,6.607
H19,-4.776,-1.787,-0.098
H20,6.366,-7.165,-6.784
H21,2.114,-9.087,-3.735
C22,-3.712,4.240,4.304
C23,-0.738,3.227,0.099
H24,-3.514,-0.294,-2.782
C25,-3.108,-0.810,-0.826
H26,-0.295,-3.234,1.075
C27,-0.299,5.379,1.512
O28,-1.211,8.056,4.900
C29,-2.661,8.595,7.076
C30,-1.788,5.895,3.631
H31,6.580,-3.157,-2.917
H32,3.098,-5.523,-0.820
C33,-2.671,1.538,0.736

SMILES: COc1ccc(C/C=C/C2CCC2)cc1

atom,x (bohr),y (bohr),z (bohr)
C1,0.841,0.534,4.284
H2,4.185,-1.539,4.416
S3,0.689,-0.459,-1.660
H4,1.175,3.823,-0.187
H5,5.962,-1.959,-2.416
C6,2.536,-1.355,3.193
H7,-2.775,5.719,-1.458
C8,3.365,-0.649,0.516
C9,5.183,-2.513,-0.606
N10,-0.490,2.061,5.104
H11,1.553,-3.166,3.168
H12,4.253,1.214,0.534
O13,-6.506,3.895,-4.436
C14,-2.400,3.745,-1.821
H15,-7.177,2.161,0.512
H16,-5.151,-0.552,0.274
C17,-0.218,2.667,-1.142
O18,-3.761,0.084,-4.754
C19,5.827,-4.728,0.399
H20,-8.004,-0.400,-1.537
S21,-4.855,2.086,-3.286
C22,-6.459,0.684,-0.719
H23,5.091,-5.389,2.185
H24,7.140,-5.959,-0.565

SMILES: C=C[C@H](CC#N)S/C=C\S(C)(=O)=O